Bonds broken and formed (computed, gas phase, 298.15 K, bond dissociation enthalpies in kJ/mol, from a machine-learned potential, ±2 kJ/mol)

CC(CO)c1ccccc1 + OO (hydrogen peroxide) → CC(c1ccccc1)C(O)O + O (water)
Broken: C-H in CC(CO)c1ccccc1 397.1, O-O in OO (hydrogen peroxide) 209.5
Formed: C-O in CC(c1ccccc1)C(O)O 416.4, H-O in O (water) 496.4
ΔH = 606.6 - 912.8 = -306.2 kJ/mol

CC(c1ccccc1)N(C)C + Cl (hydrogen chloride) → CN(C)C(Cl)c1ccccc1 + C (methane)
Broken: C-C in CC(c1ccccc1)N(C)C 307.8, Cl-H in Cl (hydrogen chloride) 431.1
Formed: C-Cl in CN(C)C(Cl)c1ccccc1 306.4, C-H in C (methane) 438.0
ΔH = 738.9 - 744.4 = -5.5 kJ/mol

CCC(N)c1ccccc1 + ClCl (chlorine) → NC(Cl)c1ccccc1 + CCCl (chloroethane)
Broken: C-C in CCC(N)c1ccccc1 296.8, Cl-Cl in ClCl (chlorine) 242.0
Formed: C-Cl in NC(Cl)c1ccccc1 289.1, C-Cl in CCCl (chloroethane) 354.2
ΔH = 538.8 - 643.3 = -104.5 kJ/mol